Bond strengths, computed (isolated molecules, 298.15 K, some bonds left out, ±0.7 kcal/mol)

COCCOc1c(N)ncnc1CNC(=O)NC1(N)CCC1

| bond | radicals formed | bond dissociation enthalpy (kcal/mol) |
| --- | --- | --- |
| C-O | [CH2]COC + Nc1ncnc(CNC(=O)NC2(N)CCC2)c1[O] | 63.3 |
| C-H | COCCOc1c(N)ncnc1[CH]NC(=O)NC1(N)CCC1 + hydrogen atom, [H] | 80.8 |
| C-N | [CH2]c1ncnc(N)c1OCCOC + [NH]C(=O)NC1(N)CCC1 | 84.2 |
| C-O | methyl radical, [CH3] + Nc1ncnc(CNC(=O)NC2(N)CCC2)c1OCC[O] | 85.1 |
| C-N | COCCOc1c(N)ncnc1CNC(=O)N[C]1CCC1 + amino radical, [NH2] | 87.5 |
| C-C | [CH2]OC + [CH2]Oc1c(N)ncnc1CNC(=O)NC1(N)CCC1 | 88.0 |
| C-O | methoxy radical, C[O] + [CH2]COc1c(N)ncnc1CNC(=O)NC1(N)CCC1 | 89.2 |
| C-N | COCCOc1c(N)ncnc1CNC([NH])=O + N[C]1CCC1 | 90.5 |
| C-H | CO[CH]COc1c(N)ncnc1CNC(=O)NC1(N)CCC1 + hydrogen atom, [H] | 95.0 |
| C-N | COCCOc1c(N)ncnc1CN[C]=O + [NH]C1(N)CCC1 | 95.8 |
| C-H | [CH2]OCCOc1c(N)ncnc1CNC(=O)NC1(N)CCC1 + hydrogen atom, [H] | 96.8 |
| C-N | COCCOc1c(N)ncnc1C[NH] + NC1(N[C]=O)CCC1 | 96.9 |
| C-C | COCCOc1[c]ncnc1N + [CH2]NC(=O)NC1(N)CCC1 | 97.1 |
| C-H | COC[CH]Oc1c(N)ncnc1CNC(=O)NC1(N)CCC1 + hydrogen atom, [H] | 98.1 |
| C-H | COCCOc1c(N)ncnc1CNC(=O)NC1(N)C[CH]C1 + hydrogen atom, [H] | 100.7 |
| C-H | COCCOc1c(N)ncnc1CNC(=O)NC1(N)[CH]CC1 + hydrogen atom, [H] | 101.4 |
| N-H | COCCOc1c(N)ncnc1CNC(=O)[N]C1(N)CCC1 + hydrogen atom, [H] | 102.0 |
| N-H | COCCOc1c(N)ncnc1CNC(=O)NC1([NH])CCC1 + hydrogen atom, [H] | 102.1 |
| N-H | COCCOc1c([NH])ncnc1CNC(=O)NC1(N)CCC1 + hydrogen atom, [H] | 103.6 |
| N-H | COCCOc1c(N)ncnc1C[N]C(=O)NC1(N)CCC1 + hydrogen atom, [H] | 103.8 |
| C-O | COCC[O] + Nc1[c]c(CNC(=O)NC2(N)CCC2)ncn1 | 105.4 |
| C-N | COCCOc1[c]ncnc1CNC(=O)NC1(N)CCC1 + amino radical, [NH2] | 107.9 |
| C-H | COCCOc1c(N)n[c]nc1CNC(=O)NC1(N)CCC1 + hydrogen atom, [H] | 108.5 |

COCCOc1cnc2cc(C(O)P(C)C)c(C)cc2n1

| bond | radicals formed | bond dissociation enthalpy (kcal/mol) |
| --- | --- | --- |
| C-P | COCCOc1cnc2cc([CH]O)c(C)cc2n1 + C[P]C | 56.1 |
| C-O | [CH2]COC + Cc1cc2nc([O])cnc2cc1C(O)P(C)C | 73.9 |
| C-P | COCCOc1cnc2cc(C(O)[P]C)c(C)cc2n1 + methyl radical, [CH3] | 75.3 |
| C-O | COCCOc1cnc2cc([CH]P(C)C)c(C)cc2n1 + hydroxyl radical, [OH] | 79.8 |
| C-O | methyl radical, [CH3] + Cc1cc2nc(OCC[O])cnc2cc1C(O)P(C)C | 83.8 |
| C-C | [CH2]OC + [CH2]Oc1cnc2cc(C(O)P(C)C)c(C)cc2n1 | 84.9 |
| C-O | methoxy radical, C[O] + [CH2]COc1cnc2cc(C(O)P(C)C)c(C)cc2n1 | 85.7 |
| C-H | COCCOc1cnc2cc([C](O)P(C)C)c(C)cc2n1 + hydrogen atom, [H] | 86.0 |
| C-H | [CH2]c1cc2nc(OCCOC)cnc2cc1C(O)P(C)C + hydrogen atom, [H] | 90.0 |
| C-H | CO[CH]COc1cnc2cc(C(O)P(C)C)c(C)cc2n1 + hydrogen atom, [H] | 93.6 |
| O-H | COCCOc1cnc2cc(C([O])P(C)C)c(C)cc2n1 + hydrogen atom, [H] | 95.0 |
| C-H | [CH2]OCCOc1cnc2cc(C(O)P(C)C)c(C)cc2n1 + hydrogen atom, [H] | 96.3 |
| C-C | COCCOc1cnc2c[c]c(C)cc2n1 + CP(C)[CH]O | 96.4 |
| C-H | [CH2]P(C)C(O)c1cc2ncc(OCCOC)nc2cc1C + hydrogen atom, [H] | 96.5 |
| C-H | COC[CH]Oc1cnc2cc(C(O)P(C)C)c(C)cc2n1 + hydrogen atom, [H] | 97.3 |
| C-C | COCCOc1cnc2cc(C(O)P(C)C)[c]cc2n1 + methyl radical, [CH3] | 103.8 |
| C-O | COCC[O] + Cc1cc2n[c]cnc2cc1C(O)P(C)C | 104.0 |
| C-H | COCCOc1[c]nc2cc(C(O)P(C)C)c(C)cc2n1 + hydrogen atom, [H] | 106.9 |
| C-H | COCCOc1cnc2cc(C(O)P(C)C)c(C)[c]c2n1 + hydrogen atom, [H] | 114.2 |
| C-H | COCCOc1cnc2[c]c(C(O)P(C)C)c(C)cc2n1 + hydrogen atom, [H] | 114.3 |

COCCc1cc2ccccc2cc1COc1cncnn1

| bond | radicals formed | bond dissociation enthalpy (kcal/mol) |
| --- | --- | --- |
| C-O | [CH2]c1cc2ccccc2cc1CCOC + [O]c1cncnn1 | 67.7 |
| C-C | [CH2]OC + [CH2]c1cc2ccccc2cc1COc1cncnn1 | 74.3 |
| C-O | methyl radical, [CH3] + [O]CCc1cc2ccccc2cc1COc1cncnn1 | 84.1 |
| C-O | methoxy radical, C[O] + [CH2]Cc1cc2ccccc2cc1COc1cncnn1 | 86.4 |
| C-H | COCCc1cc2ccccc2cc1[CH]Oc1cncnn1 + hydrogen atom, [H] | 86.6 |
| C-H | COC[CH]c1cc2ccccc2cc1COc1cncnn1 + hydrogen atom, [H] | 89.8 |
| C-H | CO[CH]Cc1cc2ccccc2cc1COc1cncnn1 + hydrogen atom, [H] | 95.5 |
| C-H | [CH2]OCCc1cc2ccccc2cc1COc1cncnn1 + hydrogen atom, [H] | 96.4 |
| C-C | COCCc1[c]cc2ccccc2c1 + [CH2]Oc1cncnn1 | 102.5 |
| C-C | [CH2]COC + [c]1cc2ccccc2cc1COc1cncnn1 | 104.4 |
| C-H | COCCc1cc2ccccc2cc1COc1[c]ncnn1 + hydrogen atom, [H] | 105.3 |
| C-O | COCCc1cc2ccccc2cc1C[O] + [c]1cncnn1 | 105.4 |
| C-H | COCCc1cc2ccccc2cc1COc1cn[c]nn1 + hydrogen atom, [H] | 111.4 |
| C-H | COCCc1cc2c[c]ccc2cc1COc1cncnn1 + hydrogen atom, [H] | 112.7 |
| C-H | COCCc1[c]c2ccccc2cc1COc1cncnn1 + hydrogen atom, [H] | 112.8 |
| C-H | COCCc1cc2cc[c]cc2cc1COc1cncnn1 + hydrogen atom, [H] | 112.8 |
| C-H | COCCc1cc2[c]cccc2cc1COc1cncnn1 + hydrogen atom, [H] | 113.1 |
| C-H | COCCc1cc2ccc[c]c2cc1COc1cncnn1 + hydrogen atom, [H] | 113.1 |
| C-H | COCCc1cc2ccccc2[c]c1COc1cncnn1 + hydrogen atom, [H] | 113.1 |

COCCc1ncc(Br)c(OC#N)c1OC(F)(F)F

| bond | radicals formed | bond dissociation enthalpy (kcal/mol) |
| --- | --- | --- |
| C-O | COCCc1ncc(Br)[c]c1OC(F)(F)F + N#C[O] | 72.3 |
| C-C | [CH2]OC + [CH2]c1ncc(Br)c(OC#N)c1OC(F)(F)F | 76.7 |
| C-O | COCCc1ncc(Br)c(OC#N)c1[O] + F[C](F)F | 79.2 |
| C-Br | COCCc1nc[c]c(OC#N)c1OC(F)(F)F + bromine atom, [Br] | 79.8 |
| C-O | COCCc1ncc(Br)c([O])c1OC(F)(F)F + [C]#N | 83.8 |
| C-O | methyl radical, [CH3] + N#COc1c(Br)cnc(CC[O])c1OC(F)(F)F | 84.8 |
| C-O | methoxy radical, C[O] + [CH2]Cc1ncc(Br)c(OC#N)c1OC(F)(F)F | 87.1 |
| C-H | COC[CH]c1ncc(Br)c(OC#N)c1OC(F)(F)F + hydrogen atom, [H] | 89.5 |
| C-H | CO[CH]Cc1ncc(Br)c(OC#N)c1OC(F)(F)F + hydrogen atom, [H] | 96.1 |
| C-H | [CH2]OCCc1ncc(Br)c(OC#N)c1OC(F)(F)F + hydrogen atom, [H] | 96.6 |
| C-C | [CH2]COC + N#COc1c(OC(F)(F)F)[c]ncc1Br | 103.1 |
| C-O | COCCc1[c]c(OC#N)c(Br)cn1 + [O]C(F)(F)F | 107.1 |
| C-H | COCCc1n[c]c(Br)c(OC#N)c1OC(F)(F)F + hydrogen atom, [H] | 108.9 |
| C-F | COCCc1ncc(Br)c(OC#N)c1O[C](F)F + fluorine atom, [F] | 127.2 |

COCN(C)COc1cccs1

| bond | radicals formed | bond dissociation enthalpy (kcal/mol) |
| --- | --- | --- |
| C-O | [CH2]N(C)COC + [O]c1cccs1 | 48.1 |
| C-O | methoxy radical, C[O] + [CH2]N(C)COc1cccs1 | 82.9 |
| C-N | [CH2]OC + C[N]COc1cccs1 | 83.2 |
| C-O | methyl radical, [CH3] + CN(C[O])COc1cccs1 | 83.7 |
| C-N | C[N]COC + [CH2]Oc1cccs1 | 83.8 |
| C-N | COC[N]COc1cccs1 + methyl radical, [CH3] | 84.3 |
| C-H | CO[CH]N(C)COc1cccs1 + hydrogen atom, [H] | 94.7 |
| C-H | [CH2]N(COC)COc1cccs1 + hydrogen atom, [H] | 94.9 |
| C-H | COCN(C)[CH]Oc1cccs1 + hydrogen atom, [H] | 95.4 |
| C-H | [CH2]OCN(C)COc1cccs1 + hydrogen atom, [H] | 97.6 |
| C-O | COCN(C)C[O] + [c]1cccs1 | 102.7 |
| C-H | COCN(C)COc1c[c]cs1 + hydrogen atom, [H] | 114.9 |
| C-H | COCN(C)COc1[c]ccs1 + hydrogen atom, [H] | 115.8 |
| C-H | COCN(C)COc1cc[c]s1 + hydrogen atom, [H] | 117.8 |

COCN(C)c1cccnc1

| bond | radicals formed | bond dissociation enthalpy (kcal/mol) |
| --- | --- | --- |
| C-N | COC[N]c1cccnc1 + methyl radical, [CH3] | 72.2 |
| C-N | [CH2]OC + C[N]c1cccnc1 | 72.2 |
| C-O | methoxy radical, C[O] + [CH2]N(C)c1cccnc1 | 79.9 |
| C-O | methyl radical, [CH3] + CN(C[O])c1cccnc1 | 84.9 |
| C-H | [CH2]N(COC)c1cccnc1 + hydrogen atom, [H] | 91.4 |
| C-H | CO[CH]N(C)c1cccnc1 + hydrogen atom, [H] | 93.3 |
| C-N | C[N]COC + [c]1cccnc1 | 96.5 |
| C-H | [CH2]OCN(C)c1cccnc1 + hydrogen atom, [H] | 96.9 |
| C-H | COCN(C)c1[c]nccc1 + hydrogen atom, [H] | 104.0 |
| C-H | COCN(C)c1cc[c]nc1 + hydrogen atom, [H] | 108.2 |
| C-H | COCN(C)c1[c]ccnc1 + hydrogen atom, [H] | 111.8 |
| C-H | COCN(C)c1c[c]cnc1 + hydrogen atom, [H] | 112.5 |

COCN(CC#CSC(F)(F)F)C1SCC1(OC)S(N)(=O)=O

| bond | radicals formed | bond dissociation enthalpy (kcal/mol) |
| --- | --- | --- |
| C-S | COCN(CC#C[S])C1SCC1(OC)S(N)(=O)=O + F[C](F)F | 64.1 |
| C-S | COCN(CC#CSC(F)(F)F)C1SC[C]1OC + N[S](=O)=O | 68.0 |
| C-N | COC[N]C1SCC1(OC)S(N)(=O)=O + [CH2]C#CSC(F)(F)F | 71.6 |
| N-S | COCN(CC#CSC(F)(F)F)C1SCC1(OC)[S](=O)=O + amino radical, [NH2] | 75.2 |
| C-H | COCN([CH]C#CSC(F)(F)F)C1SCC1(OC)S(N)(=O)=O + hydrogen atom, [H] | 79.1 |
| C-N | COC[N]CC#CSC(F)(F)F + COC1(S(N)(=O)=O)[CH]SC1 | 80.4 |
| C-O | methyl radical, [CH3] + COC1(S(N)(=O)=O)CSC1N(C[O])CC#CSC(F)(F)F | 83.7 |
| C-O | methoxy radical, C[O] + [CH2]N(CC#CSC(F)(F)F)C1SCC1(OC)S(N)(=O)=O | 83.7 |
| C-N | [CH2]OC + COC1(S(N)(=O)=O)CSC1[N]CC#CSC(F)(F)F | 85.3 |
| C-O | COCN(CC#CSC(F)(F)F)C1SC[C]1S(N)(=O)=O + methoxy radical, C[O] | 87.9 |
| C-H | COCN(CC#CSC(F)(F)F)[C]1SCC1(OC)S(N)(=O)=O + hydrogen atom, [H] | 89.2 |
| C-H | COCN(CC#CSC(F)(F)F)C1S[CH]C1(OC)S(N)(=O)=O + hydrogen atom, [H] | 92.4 |
| C-H | CO[CH]N(CC#CSC(F)(F)F)C1SCC1(OC)S(N)(=O)=O + hydrogen atom, [H] | 95.7 |
| C-H | [CH2]OCN(CC#CSC(F)(F)F)C1SCC1(OC)S(N)(=O)=O + hydrogen atom, [H] | 96.8 |
| C-H | [CH2]OC1(S(N)(=O)=O)CSC1N(CC#CSC(F)(F)F)COC + hydrogen atom, [H] | 97.5 |
| N-H | COCN(CC#CSC(F)(F)F)C1SCC1(OC)S([NH])(=O)=O + hydrogen atom, [H] | 109.0 |
| C-S | [C]#CCN(COC)C1SCC1(OC)S(N)(=O)=O + FC(F)(F)[S] | 110.6 |
| C-C | [CH2]N(COC)C1SCC1(OC)S(N)(=O)=O + [C]#CSC(F)(F)F | 113.2 |
| C-F | COCN(CC#CS[C](F)F)C1SCC1(OC)S(N)(=O)=O + fluorine atom, [F] | 121.9 |

COCN(CC1CCCC1P(C)C)c1nscc1NC(C)=O

| bond | radicals formed | bond dissociation enthalpy (kcal/mol) |
| --- | --- | --- |
| C-N | [CH2]OC + CC(=O)Nc1csnc1[N]CC1CCCC1P(C)C | 70.0 |
| C-P | COCN(CC1[CH]CCC1)c1nscc1NC(C)=O + C[P]C | 70.3 |
| C-N | COC[N]c1nscc1NC(C)=O + [CH2]C1CCCC1P(C)C | 71.2 |
| C-P | COCN(CC1CCCC1[P]C)c1nscc1NC(C)=O + methyl radical, [CH3] | 74.6 |
| C-C | [CH2]N(COC)c1nscc1NC(C)=O + CP(C)C1[CH]CCC1 | 79.7 |
| C-O | methoxy radical, C[O] + [CH2]N(CC1CCCC1P(C)C)c1nscc1NC(C)=O | 82.5 |
| C-N | COCN(CC1CCCC1P(C)C)c1nscc1[NH] + acetyl radical, C[C]=O | 84.6 |
| C-O | methyl radical, [CH3] + CC(=O)Nc1csnc1N(C[O])CC1CCCC1P(C)C | 85.3 |
| C-C | COCN(CC1CCCC1P(C)C)c1nscc1N[C]=O + methyl radical, [CH3] | 89.5 |
| C-H | COCN(CC1CCC[C]1P(C)C)c1nscc1NC(C)=O + hydrogen atom, [H] | 93.3 |
| C-H | CO[CH]N(CC1CCCC1P(C)C)c1nscc1NC(C)=O + hydrogen atom, [H] | 94.0 |
| C-H | COCN(C[C]1CCCC1P(C)C)c1nscc1NC(C)=O + hydrogen atom, [H] | 94.3 |
| N-H | COCN(CC1CCCC1P(C)C)c1nscc1[N]C(C)=O + hydrogen atom, [H] | 94.7 |
| C-H | COCN([CH]C1CCCC1P(C)C)c1nscc1NC(C)=O + hydrogen atom, [H] | 95.9 |
| C-H | [CH2]OCN(CC1CCCC1P(C)C)c1nscc1NC(C)=O + hydrogen atom, [H] | 97.1 |
| C-H | COCN(CC1CC[CH]C1P(C)C)c1nscc1NC(C)=O + hydrogen atom, [H] | 97.3 |
| C-H | [CH2]P(C)C1CCCC1CN(COC)c1nscc1NC(C)=O + hydrogen atom, [H] | 97.3 |
| C-H | [CH2]C(=O)Nc1csnc1N(COC)CC1CCCC1P(C)C + hydrogen atom, [H] | 97.9 |
| C-H | COCN(CC1[CH]CCC1P(C)C)c1nscc1NC(C)=O + hydrogen atom, [H] | 98.3 |
| C-H | COCN(CC1C[CH]CC1P(C)C)c1nscc1NC(C)=O + hydrogen atom, [H] | 99.0 |
| C-N | COC[N]CC1CCCC1P(C)C + CC(=O)Nc1[c]nsc1 | 102.0 |
| C-N | COCN(CC1CCCC1P(C)C)c1[c]csn1 + CC([NH])=O | 111.2 |
| C-H | COCN(CC1CCCC1P(C)C)c1ns[c]c1NC(C)=O + hydrogen atom, [H] | 117.2 |